Enthalpies of isomers of C12H24N2O2, calculated (isolated molecules, 298.15 K, ±0.7 kcal/mol)

isomer	enthalpy above the lowest of these (kcal/mol)
C[C@H]1N(CCO)CO[C@H]2CCCC[C@]12CN	0.0
CO[C@]12CCC[C@H]1CCC[C@@]2(CCO)NN	17.3
CN[C@H]1NC[C@H]2CCC[C@H]2[C@@H](OC)[C@@H]1CO	10.9
CC(C)(CCO[C@H]1CCC[C@H](C=O)C1)NN	15.4
CO[C@H]1CO[C@@H]2[C@@H]1CCCNCN2C(C)C	18.2